# Calculated bond dissociation enthalpies (isolated molecules, 298.15 K, machine-learned potential, ±2 kJ/mol)

## CCc1cnc(N)nc1

bond	radicals formed	bond dissociation enthalpy (kJ/mol)
C-C	[CH3] + [CH2]c1cnc(N)nc1	325
C-C	[CH2]C + Nc1nc[c]cn1	439
C-N	CCc1cn[c]nc1 + [NH2]	463
C-H	[CH2]Cc1cnc(N)nc1 + [H]	426
C-H	C[CH]c1cnc(N)nc1 + [H]	367
C-H	CCc1[c]nc(N)nc1 + [H]	443
N-H	CCc1cnc([NH])nc1 + [H]	429

## CCc1cnc(NC(C)=O)nc1

bond	radicals formed	bond dissociation enthalpy (kJ/mol)
C-C	[CH3] + [CH2]c1cnc(NC(C)=O)nc1	326
C-C	[CH2]C + CC(=O)Nc1nc[c]cn1	442
C-N	CCc1cn[c]nc1 + CC([NH])=O	471
C-N	CCc1cnc([NH])nc1 + C[C]=O	380
C-C	CCc1cnc(N[C]=O)nc1 + [CH3]	370
C-H	[CH2]Cc1cnc(NC(C)=O)nc1 + [H]	426
C-H	C[CH]c1cnc(NC(C)=O)nc1 + [H]	367
C-H	CCc1[c]nc(NC(C)=O)nc1 + [H]	445
N-H	CCc1cnc([N]C(C)=O)nc1 + [H]	442
C-H	[CH2]C(=O)Nc1ncc(CC)cn1 + [H]	410

## c1ncc2conc2n1

bond	radicals formed	bond dissociation enthalpy (kJ/mol)
C-H	[c]1ncc2conc2n1 + [H]	457
C-H	[c]1ncnc2nocc12 + [H]	438
C-H	[c]1onc2ncncc12 + [H]	494

## CS(=O)(=O)c1cccc(S(=O)(=O)NCC=O)c1

bond	radicals formed	bond dissociation enthalpy (kJ/mol)
C-S	[CH3] + O=CCNS(=O)(=O)c1cccc([S](=O)=O)c1	305
C-S	C[S](=O)=O + O=CCNS(=O)(=O)c1c[c]ccc1	348
C-S	CS(=O)(=O)c1c[c]ccc1 + O=CCN[S](=O)=O	358
N-S	CS(=O)(=O)c1cccc([S](=O)=O)c1 + [NH]CC=O	318
C-N	CS(=O)(=O)c1cccc(S([NH])(=O)=O)c1 + [CH2]C=O	351
C-C	[CH2]NS(=O)(=O)c1cccc(S(C)(=O)=O)c1 + [CH]=O	332
C-H	[CH2]S(=O)(=O)c1cccc(S(=O)(=O)NCC=O)c1 + [H]	437
C-H	CS(=O)(=O)c1[c]ccc(S(=O)(=O)NCC=O)c1 + [H]	482
C-H	CS(=O)(=O)c1c[c]cc(S(=O)(=O)NCC=O)c1 + [H]	476
C-H	CS(=O)(=O)c1cc[c]c(S(=O)(=O)NCC=O)c1 + [H]	482
N-H	CS(=O)(=O)c1cccc(S(=O)(=O)[N]CC=O)c1 + [H]	444
C-H	CS(=O)(=O)c1cccc(S(=O)(=O)N[CH]C=O)c1 + [H]	344
C-H	CS(=O)(=O)c1cccc(S(=O)(=O)NC[C]=O)c1 + [H]	382
C-H	CS(=O)(=O)c1[c]c(S(=O)(=O)NCC=O)ccc1 + [H]	480

## CS(=O)(=O)COC(=O)NCC(F)(F)F

bond	radicals formed	bond dissociation enthalpy (kJ/mol)
C-S	[CH3] + O=C(NCC(F)(F)F)OC[S](=O)=O	303
C-S	C[S](=O)=O + [CH2]OC(=O)NCC(F)(F)F	284
C-O	[CH2]S(C)(=O)=O + [O]C(=O)NCC(F)(F)F	375
C-O	CS(=O)(=O)C[O] + O=[C]NCC(F)(F)F	422
C-N	CS(=O)(=O)CO[C]=O + [NH]CC(F)(F)F	437
C-N	CS(=O)(=O)COC([NH])=O + [CH2]C(F)(F)F	413
C-C	[CH2]NC(=O)OCS(C)(=O)=O + F[C](F)F	389
C-F	CS(=O)(=O)COC(=O)NC[C](F)F + [F]	534
C-H	[CH2]S(=O)(=O)COC(=O)NCC(F)(F)F + [H]	437
C-H	CS(=O)(=O)[CH]OC(=O)NCC(F)(F)F + [H]	418
N-H	CS(=O)(=O)COC(=O)[N]CC(F)(F)F + [H]	462
C-H	CS(=O)(=O)COC(=O)N[CH]C(F)(F)F + [H]	409

## Brc1cocc1Br

bond	radicals formed	bond dissociation enthalpy (kJ/mol)
C-Br	[Br] + Brc1[c]coc1	364
C-H	Brc1[c]occ1Br + [H]	508

## CC(C)(C)CNc1cccc(S(C)(=O)=O)c1

bond	radicals formed	bond dissociation enthalpy (kJ/mol)
C-C	[CH3] + C[C](C)CNc1cccc(S(C)(=O)=O)c1	363
C-C	C[C](C)C + [CH2]Nc1cccc(S(C)(=O)=O)c1	329
C-N	[CH2]C(C)(C)C + CS(=O)(=O)c1cccc([NH])c1	318
C-N	CC(C)(C)C[NH] + CS(=O)(=O)c1c[c]ccc1	424
C-S	CC(C)(C)CNc1c[c]ccc1 + C[S](=O)=O	351
C-S	CC(C)(C)CNc1cccc([S](=O)=O)c1 + [CH3]	299
C-H	[CH2]C(C)(C)CNc1cccc(S(C)(=O)=O)c1 + [H]	424
C-H	CC(C)(C)[CH]Nc1cccc(S(C)(=O)=O)c1 + [H]	384
N-H	CC(C)(C)C[N]c1cccc(S(C)(=O)=O)c1 + [H]	371
C-H	CC(C)(C)CNc1[c]ccc(S(C)(=O)=O)c1 + [H]	471
C-H	CC(C)(C)CNc1c[c]cc(S(C)(=O)=O)c1 + [H]	472
C-H	CC(C)(C)CNc1cc[c]c(S(C)(=O)=O)c1 + [H]	483
C-H	[CH2]S(=O)(=O)c1cccc(NCC(C)(C)C)c1 + [H]	436
C-H	CC(C)(C)CNc1[c]c(S(C)(=O)=O)ccc1 + [H]	475

## COC(CNC(C)=O)=NCC#N

bond	radicals formed	bond dissociation enthalpy (kJ/mol)
C-O	[CH3] + CC(=O)NCC([O])=NCC#N	320
C-O	C[O] + CC(=O)NC[C]=NCC#N	417
C-C	CO[C]=NCC#N + [CH2]NC(C)=O	376
C-N	[CH2]C(=NCC#N)OC + CC([NH])=O	378
C-N	COC(C[NH])=NCC#N + C[C]=O	411
C-C	COC(CN[C]=O)=NCC#N + [CH3]	379
C-N	COC(=[N])CNC(C)=O + [CH2]C#N	307
C-C	[CH2]N=C(CNC(C)=O)OC + [C]#N	458
C-H	[CH2]OC(CNC(C)=O)=NCC#N + [H]	417
C-H	COC([CH]NC(C)=O)=NCC#N + [H]	355
N-H	COC(C[N]C(C)=O)=NCC#N + [H]	461
C-H	[CH2]C(=O)NCC(=NCC#N)OC + [H]	415
C-H	COC(CNC(C)=O)=N[CH]C#N + [H]	353